# Bond dissociation enthalpies of CC(=O)CC=Cc1cccc(Br)c1 (calculated, gas phase, 298.15 K, machine-learned potential, ±0.6 kcal/mol)

bond,radicals formed,bond dissociation enthalpy (kcal/mol)
C-C,C[C]=O + [CH2]C=Cc1cccc(Br)c1,64.2
C-H,CC(=O)[CH]C=Cc1cccc(Br)c1 + [H],76.6
C-Br,CC(=O)CC=Cc1c[c]ccc1 + [Br],82.2
C-C,[CH3] + O=[C]CC=Cc1cccc(Br)c1,84.6
C-C,[CH2]C(C)=O + [CH]=Cc1cccc(Br)c1,95.2
C-H,[CH2]C(=O)CC=Cc1cccc(Br)c1 + [H],96.5
C-H,CC(=O)CC=[C]c1cccc(Br)c1 + [H],105.4
C-H,CC(=O)C[C]=Cc1cccc(Br)c1 + [H],108.5
C-H,CC(=O)CC=Cc1c[c]cc(Br)c1 + [H],112.7
C-H,CC(=O)CC=Cc1[c]ccc(Br)c1 + [H],113.1
C-H,CC(=O)CC=Cc1[c]c(Br)ccc1 + [H],114.1
C-H,CC(=O)CC=Cc1cc[c]c(Br)c1 + [H],114.4
C-C,[CH]=CCC(C)=O + Brc1c[c]ccc1,116.8